**Calculated enthalpies of isomers (isolated molecules, 298.15 K)**

C5H7N3O (±0.018 eV):

| isomer | enthalpy above the lowest of these (eV) |
| --- | --- |
| CC(=O)Cc1ncn[nH]1 | 0.000 |
| CCc1nc(C=O)n[nH]1 | 0.305 |
| CC(=O)c1nn[nH]c1C | 0.588 |
| CC(=O)c1[nH]nnc1C | 0.635 |
| NCc1cnnc(O)c1 | 0.827 |
| CC(=O)c1cnnn1C | 0.896 |
| C=C(OC)c1ncn[nH]1 | 0.973 |
| CCOc1cnncn1 | 1.193 |
| CCOc1cncnn1 | 1.346 |
| Nc1c[nH]cc1/C=N/O | 1.611 |
| CONc1ccncn1 | 1.806 |
| CCOc1ccnnn1 | 1.931 |

C9H12BrNO4S (±0.011 eV):

| isomer | enthalpy above the lowest of these (eV) |
| --- | --- |
| CC(=O)N[C@H]1C[C@@H](C(=O)CC(=O)O)[C@@H](Br)S1 | 0.000 |
| CC(=O)N[C@H]1C[C@H](C(=O)CC(=O)O)[C@H](Br)S1 | 0.009 |
| CC(=O)N[C@H]1C[C@H](C(=O)CC(=O)O)[C@@H](Br)S1 | 0.013 |
| CC(=O)N[C@H]1C[C@@H](C(=O)CC(=O)O)[C@H](Br)S1 | 0.019 |

C14H20BNO2 (±0.012 eV):

| isomer | enthalpy above the lowest of these (eV) |
| --- | --- |
| OB(O)[C@H]1CCCCC[C@@H]1/C=C/c1cccnc1 | 0.000 |
| OB(O)[C@H]1CCCCC[C@@H]1/C=C\c1cccnc1 | 0.092 |
| OB(O)[C@H]1CCCCC[C@H]1/C=C/c1cccnc1 | 0.103 |
| OB(O)[C@H]1CCCCC[C@H]1/C=C\c1cccnc1 | 0.142 |

C14H21NO2S (±0.03 eV):

| isomer | enthalpy above the lowest of these (eV) |
| --- | --- |
| CC(C)(C)[C@H]1CCCC[C@@H]1C(=O)Oc1cnsc1 | 0.000 |
| C=C[C@H]1C[C@H]2C[C@H]3CCSC[C@@H]3O[C@]21NC(C)=O | 0.833 |
| CC(C)(C)CNS(=O)(=O)c1cccc(C2CC2)c1 | 0.980 |
| CC(C)(C)c1cccc(S(=O)(=O)NCC2CC2)c1 | 1.127 |

C7H11F3O (±0.009 eV):

| isomer | enthalpy above the lowest of these (eV) |
| --- | --- |
| C/C(=C\OC(F)(F)F)C(C)C | 0.000 |
| C/C(=C/OC(F)(F)F)C(C)C | 0.020 |

C6H8BClO2 (±0.009 eV):

| isomer | enthalpy above the lowest of these (eV) |
| --- | --- |
| OB(O)/C=C/C=C/C=C\Cl | 0.000 |
| OB(O)/C=C/C=C/C=C/Cl | 0.016 |
| OB(O)/C=C/C=C\C=C/Cl | 0.065 |
| OB(O)/C=C/C=C\C=C\Cl | 0.081 |